Calculated bond lengths and angles (isolated molecules, atoms numbered as in the SMILES, hydrogens last)

**C=C(C)[C@H](C)O[C@]12SCCC[C@@H](C(C)=O)[C@H]1OCO[C@@H]2S**

bond: length (Å)
C1=C2: 1.332
C2-C3: 1.498
C2-C4: 1.510
C4-C5: 1.524
C4-O6: 1.438
O6-C7: 1.407
C7-S8: 1.841
S8-C9: 1.812
C9-C10: 1.521
C10-C11: 1.522
C11-C12: 1.525
C12-C13: 1.526
C13-C14: 1.509
C13=O15: 1.210
C12-C16: 1.540
C16-O17: 1.414
O17-C18: 1.398
C18-O19: 1.405
O19-C20: 1.407
C20-S21: 1.838
C16-C7: 1.538
C20-C7: 1.553

angle: value (degrees)
C1-C2-C3: 122.9
C1-C2-C4: 121.9
C3-C2-C4: 115.1
C2-C4-C5: 109.7
C2-C4-O6: 109.7
C5-C4-O6: 109.6
C4-O6-C7: 118.5
O6-C7-S8: 111.3
O6-C7-C16: 103.1
O6-C7-C20: 112.3
S8-C7-C16: 115.1
S8-C7-C20: 106.7
C16-C7-C20: 108.5
C7-S8-C9: 108.2

**CP(C)c1nc(C[C@H]2CCO[C@H]3CC[C@@H]23)nc2cccnc12**

bond: length (Å)
C1-P2: 1.831
P2-C3: 1.840
P2-C4: 1.837
C4:N5: 1.315
N5:C6: 1.369
C6-C7: 1.498
C7-C8: 1.530
C8-C9: 1.525
C9-C10: 1.517
C10-O11: 1.417
O11-C12: 1.416
C12-C13: 1.533
C13-C14: 1.548
C14-C15: 1.549
C6:N16: 1.312
N16:C17: 1.363
C17:C18: 1.412
C18:C19: 1.369
C19:C20: 1.414
C20:N21: 1.315
N21:C22: 1.358
C22:C4: 1.429
C15-C8: 1.520
C22:C17: 1.404
C15-C12: 1.547

angle: value (degrees)
C1-P2-C3: 99.6
C1-P2-C4: 98.9
C3-P2-C4: 99.7
P2-C4-N5: 119.4
P2-C4-C22: 120.2
N5-C4-C22: 120.3
C4-N5-C6: 118.4
N5-C6-C7: 115.0
N5-C6-N16: 126.3
C7-C6-N16: 118.6
C6-C7-C8: 111.7
C7-C8-C9: 111.5
C7-C8-C15: 111.5
C9-C8-C15: 110.6